A relaxed molecule, computed positions (bohr). Atoms in the order of the SMILES, hydrogens last

atom x y z
C1 -4.673 0.830 4.903
O2 -3.407 0.278 2.607
C3 -2.934 2.412 1.212
C4 -0.648 2.886 0.254
O5 -0.195 4.904 -1.316
C6 1.630 1.277 0.618
C7 2.255 -0.244 -1.735
C8 4.313 -2.306 -1.549
C9 2.671 -3.977 -3.288
C10 0.378 -2.321 -2.567
H11 -5.087 -0.963 5.805
H12 -6.440 1.837 4.543
H13 -3.484 1.978 6.139
H14 -4.546 3.641 0.864
H15 -1.743 5.812 -1.580
H16 3.223 2.497 1.112
H17 1.284 -0.008 2.190
H18 2.654 1.024 -3.310
H19 4.390 -3.075 0.362
H20 6.218 -1.834 -2.162
H21 2.571 -5.987 -2.871
H22 3.184 -3.726 -5.264
H23 -0.624 -3.078 -0.931
H24 -0.987 -1.857 -4.031

Bonds of each atom but hydrogen, with their lengths:
C1: O2 2.679, H11 2.049, H12 2.065, H13 2.064
O2: C1 2.679, C3 2.593
C3: O2 2.593, C4 2.524, H14 2.057
C4: C3 2.524, O5 2.597, C6 2.813
O5: C4 2.597, H15 1.814
C6: C4 2.813, C7 2.871, H16 2.066, H17 2.060
C7: C6 2.871, C8 2.919, C10 2.920, H18 2.061
C8: C7 2.919, C9 2.918, H19 2.061, H20 2.056
C9: C8 2.918, C10 2.919, H21 2.055, H22 2.057
C10: C7 2.920, C9 2.919, H23 2.062, H24 2.055

Double bond: C3=C4

C3=C4 E: O2 and O5 on opposite sides

SMILES: CO/C=C(/O)CC1CCC1